# Reaction thermochemistry, calculated (gas phase, 298.15 K, machine-learned potential, ±3 kJ/mol)

| reaction | ΔH (kJ/mol) | Gibbs energy of reaction (kJ/mol) | log10 K |
| --- | --- | --- | --- |
| O=C(CCl)N=CC(F)(F)F + hydrogen ([H][H]) → O=C(CCl)NCC(F)(F)F | -183.7 | -145.3 | 25.4 |
| O=C(CCl)N=CC(F)(F)F + methane (C) → CC(=O)N=CC(F)(F)F + chloromethane (CCl) | -3.0 | -9.4 | 1.6 |
| O=C(CCl)N=CC(F)(F)F + water (O) → O=C(CO)N=CC(F)(F)F + hydrogen chloride (Cl) | 7.2 | 10.0 | -1.8 |
| O=C(CCl)N=CC(F)(F)F + methane (C) → C=NC(=O)CCl + CC(F)(F)F | -15.5 | -21.9 | 3.8 |
| O=C(CO)N=CBr + methane (C) → ethanol (CCO) + O=CN=CBr | 46.0 | 35.6 | -6.2 |
| O=C(CO)N=CBr + chlorine (ClCl) → O=C(N=CBr)C(O)Cl + hydrogen chloride (Cl) | -125.5 | -121.3 | 21.2 |
| O=C(CO)N=CBr + hydrogen chloride (Cl) → O=C(CO)N=CCl + hydrogen bromide (Br) | 4.8 | 4.5 | -0.8 |
| O=C(CO)N=CBr + hydrogen ([H][H]) → O=C(CO)NCBr | -143.3 | -107.2 | 18.8 |
| O=C(CO)N=CCCl → O=CC(=O)N=CCCl + hydrogen ([H][H]) | 107.3 | 70.1 | -12.3 |
| O=C(CO)N=CCCl + methane (C) → C=NC(=O)CO + chloroethane (CCCl) | 23.6 | 15.9 | -2.8 |
| O=C(CO)N=CCCl + methane (C) → CC(=O)N=CCCl + methanol (CO) | 23.8 | 13.4 | -2.3 |
| O=C(CO)N=CCCl + chlorine (ClCl) → O=C(CO)N=CC(Cl)Cl + hydrogen chloride (Cl) | -105.3 | -102.6 | 18.0 |
| O=C(CO)N=Cc1ccc([N+](=O)[O-])cc1 + nitric acid (O[N+](=O)[O-]) → O=C(CO)N=Cc1ccc([N+](=O)[O-])cc1[N+](=O)[O-] + water (O) | -91.9 | -85.6 | 15.0 |
| O=C(CO)N=Cc1ccc([N+](=O)[O-])cc1 + hydrogen ([H][H]) → O=C(CO)NCc1ccc([N+](=O)[O-])cc1 | -128.4 | -92.9 | 16.3 |
| O=C(CO)N=Cc1ccc([N+](=O)[O-])cc1 + chlorine (ClCl) → O=C(CO)N=Cc1ccc([N+](=O)[O-])c(Cl)c1 + hydrogen chloride (Cl) | -90.8 | -88.5 | 15.5 |
| O=C(CO)N=Cc1ccc([N+](=O)[O-])cc1 + nitric acid (O[N+](=O)[O-]) → O=C(CO)N=Cc1ccc([N+](=O)[O-])c([N+](=O)[O-])c1 + water (O) | -74.4 | -67.8 | 11.9 |
| O=C(COC(F)(F)F)N=CB(O)O + methane (C) → CCOC(F)(F)F + O=CN=CB(O)O | 20.8 | 7.9 | -1.4 |
| O=C(COC(F)(F)F)N=CB(O)O + hydrogen ([H][H]) → O=C(COC(F)(F)F)NCB(O)O | -168.8 | -130.3 | 22.8 |
| O=C(COC(F)(F)F)N=CB(O)O + methane (C) → CC(=O)N=CB(O)O + COC(F)(F)F | -1.2 | -15.0 | 2.6 |
| O=C(COC(F)(F)F)N=CB(O)O + chlorine (ClCl) → O=C(N=CB(O)O)C(Cl)OC(F)(F)F + hydrogen chloride (Cl) | -103.8 | -101.5 | 17.8 |
| O=C(COC(F)(F)F)N=CCc1ccccc1 + methane (C) → CC(=O)N=CCc1ccccc1 + COC(F)(F)F | 4.2 | -11.5 | 2.0 |
| O=C(COC(F)(F)F)N=CCc1ccccc1 + chlorine (ClCl) → O=C(N=CCc1ccccc1)C(Cl)OC(F)(F)F + hydrogen chloride (Cl) | -104.0 | -101.1 | 17.7 |
| O=C(COC(F)(F)F)N=CCc1ccccc1 + chlorine (ClCl) → O=C(COC(F)(F)F)N=CCc1ccccc1Cl + hydrogen chloride (Cl) | -119.3 | -115.4 | 20.2 |
| O=C(COC(F)(F)F)N=CCc1ccccc1 + chlorine (ClCl) → O=C(COC(F)(F)F)N=CCc1cccc(Cl)c1 + hydrogen chloride (Cl) | -122.5 | -118.9 | 20.8 |